Tautomers (computed, isolated molecules, 298.15 K, machine-learned potential, ±0.03 eV)

{"tautomer_a": "C=C(O)OC=C(O)c1cccc(C(=O)OC)c1", "tautomer_b": "COC(=O)c1cccc(C(=O)COC(C)=O)c1", "delta_h_a_to_b_ev": -1.501, "delta_g_a_to_b_ev": -1.507}
{"tautomer_a": "COC(=O)c1cccc(C(O)=COC(C)=O)c1", "tautomer_b": "COC(=O)c1cccc(C(=O)COC(C)=O)c1", "delta_h_a_to_b_ev": -0.392, "delta_g_a_to_b_ev": -0.367}
{"tautomer_a": "C=C(O)OCC(=O)c1cccc(C(=O)OC)c1", "tautomer_b": "COC(=O)c1cccc(C(=O)COC(C)=O)c1", "delta_h_a_to_b_ev": -1.183, "delta_g_a_to_b_ev": -1.217}
{"tautomer_a": "C=C(C)C(=O)C(O)Cc1ccc(C(F)(F)F)cc1", "tautomer_b": "C=C(C)C(O)C(=O)Cc1ccc(C(F)(F)F)cc1", "delta_h_a_to_b_ev": 0.039, "delta_g_a_to_b_ev": 0.037}
{"tautomer_a": "CC(C)=C(O)C(O)=Cc1ccc(C(F)(F)F)cc1", "tautomer_b": "C=C(C)C(O)C(=O)Cc1ccc(C(F)(F)F)cc1", "delta_h_a_to_b_ev": -0.185, "delta_g_a_to_b_ev": -0.175}
{"tautomer_a": "CC(C)C(=O)C(O)=Cc1ccc(C(F)(F)F)cc1", "tautomer_b": "C=C(C)C(O)C(=O)Cc1ccc(C(F)(F)F)cc1", "delta_h_a_to_b_ev": 0.471, "delta_g_a_to_b_ev": 0.462}
{"tautomer_a": "C=C(C)C(O)C(O)=Cc1ccc(C(F)(F)F)cc1", "tautomer_b": "C=C(C)C(O)C(=O)Cc1ccc(C(F)(F)F)cc1", "delta_h_a_to_b_ev": -0.342, "delta_g_a_to_b_ev": -0.334}
{"tautomer_a": "N=c1ccc(CO)c[nH]1", "tautomer_b": "Nc1ccc(CO)cn1", "delta_h_a_to_b_ev": -0.576, "delta_g_a_to_b_ev": -0.582}
{"tautomer_a": "C=C(C)C=C(O)OC(C)Cc1ccccc1", "tautomer_b": "C=C(C)CC(=O)OC(C)Cc1ccccc1", "delta_h_a_to_b_ev": -1.044, "delta_g_a_to_b_ev": -1.047}
{"tautomer_a": "O=Cc1cccc(OC=[N+]([O-])O)c1", "tautomer_b": "O=Cc1cccc(OC[N+](=O)[O-])c1", "delta_h_a_to_b_ev": -0.635, "delta_g_a_to_b_ev": -0.614}
{"tautomer_a": "CNC(O)C(=N)OC(F)(F)F", "tautomer_b": "CNC(=O)C(N)OC(F)(F)F", "delta_h_a_to_b_ev": -0.913, "delta_g_a_to_b_ev": -0.949}
{"tautomer_a": "CN=C(O)C(N)OC(F)(F)F", "tautomer_b": "CNC(=O)C(N)OC(F)(F)F", "delta_h_a_to_b_ev": -0.656, "delta_g_a_to_b_ev": -0.671}
{"tautomer_a": "CNC(O)=C(N)OC(F)(F)F", "tautomer_b": "CNC(=O)C(N)OC(F)(F)F", "delta_h_a_to_b_ev": -1.089, "delta_g_a_to_b_ev": -1.129}
{"tautomer_a": "CSN1CC(C)C=C1O", "tautomer_b": "CSN1CC(C)CC1=O", "delta_h_a_to_b_ev": -1.050, "delta_g_a_to_b_ev": -1.059}
{"tautomer_a": "C=C(O)c1cc(OC)no1", "tautomer_b": "COc1cc(C(C)=O)on1", "delta_h_a_to_b_ev": -0.453, "delta_g_a_to_b_ev": -0.476}